Computed bond lengths and angles (gas phase, atoms numbered as in the SMILES, hydrogens last)

O=C(Nc1nc2ccccc2s1)[C@@H]1CCO[C@@H]2CCCCCC[C@@H]21

bond	length (Å)
O1=C2	1.215
C2-N3	1.373
N3-C4	1.381
C4:N5	1.294
N5:C6	1.385
C6:C7	1.397
C7:C8	1.384
C8:C9	1.402
C9:C10	1.386
C10:C11	1.394
C11:S12	1.737
C2-C13	1.514
C13-C14	1.521
C14-C15	1.516
C15-O16	1.416
O16-C17	1.419
C17-C18	1.519
C18-C19	1.534
C19-C20	1.531
C20-C21	1.530
C21-C22	1.533
C22-C23	1.538
C23-C24	1.536
S12:C4	1.743
C24-C13	1.545
C11:C6	1.403
C24-C17	1.536

angle	value (degrees)
O1-C2-N3	121.3
O1-C2-C13	124.1
N3-C2-C13	114.6
C2-N3-C4	125.4
N3-C4-N5	120.0
N3-C4-S12	122.1
N5-C4-S12	117.8
C4-N5-C6	109.4
N5-C6-C7	125.1
N5-C6-C11	115.0
C7-C6-C11	119.8
C6-C7-C8	118.7
C7-C8-C9	121.1
C8-C9-C10	120.8

O=C(Nc1nc2ccccc2s1)[C@@H]1CCO[C@@H]2CCCCCC[C@H]21

bond	length (Å)
O1=C2	1.216
C2-N3	1.371
N3-C4	1.383
C4:N5	1.294
N5:C6	1.384
C6:C7	1.397
C7:C8	1.384
C8:C9	1.402
C9:C10	1.386
C10:C11	1.394
C11:S12	1.738
C2-C13	1.513
C13-C14	1.529
C14-C15	1.513
C15-O16	1.410
O16-C17	1.427
C17-C18	1.529
C18-C19	1.530
C19-C20	1.524
C20-C21	1.525
C21-C22	1.533
C22-C23	1.536
C23-C24	1.536
S12:C4	1.743
C24-C13	1.538
C11:C6	1.403
C24-C17	1.536

angle	value (degrees)
O1-C2-N3	121.5
O1-C2-C13	122.9
N3-C2-C13	115.6
C2-N3-C4	125.2
N3-C4-N5	120.0
N3-C4-S12	122.1
N5-C4-S12	117.9
C4-N5-C6	109.4
N5-C6-C7	125.1
N5-C6-C11	115.0
C7-C6-C11	119.9
C6-C7-C8	118.7
C7-C8-C9	121.1
C8-C9-C10	120.9

O=C(Nc1nc2ccccc2s1)[C@@H]1CCO[C@H]2CCCCCC[C@@H]21

bond	length (Å)
O1=C2	1.218
C2-N3	1.373
N3-C4	1.382
C4:N5	1.295
N5:C6	1.384
C6:C7	1.397
C7:C8	1.384
C8:C9	1.402
C9:C10	1.386
C10:C11	1.394
C11:S12	1.738
C2-C13	1.513
C13-C14	1.532
C14-C15	1.520
C15-O16	1.417
O16-C17	1.428
C17-C18	1.524
C18-C19	1.537
C19-C20	1.533
C20-C21	1.530
C21-C22	1.528
C22-C23	1.540
C23-C24	1.533
S12:C4	1.743
C24-C13	1.548
C11:C6	1.403
C24-C17	1.532

angle	value (degrees)
O1-C2-N3	120.9
O1-C2-C13	124.5
N3-C2-C13	114.6
C2-N3-C4	125.1
N3-C4-N5	120.0
N3-C4-S12	122.2
N5-C4-S12	117.9
C4-N5-C6	109.4
N5-C6-C7	125.1
N5-C6-C11	115.0
C7-C6-C11	119.9
C6-C7-C8	118.7
C7-C8-C9	121.1
C8-C9-C10	120.9